Proton affinity by substituent, computed (isolated molecules, 298.15 K, ±0.5 kcal/mol)

substituent      molecule                  product                       proton affinity (kcal/mol)
allyl            C=CCCN(C)C(=O)CCN         C=CCCN(C)C(=[OH+])CCN         223.6
acetoxy          CC(=O)OCN(C)C(=O)CCN      CC(=O)OCN(C)C(=[OH+])CCN      229.6
hydroxy          CN(CO)C(=O)CCN            CN(CO)C(=[OH+])CCN            229.8
mercapto         CN(CS)C(=O)CCN            CN(CS)C(=[OH+])CCN            229.9
formyl           CN(CC=O)C(=O)CCN          CN(CC=O)C(=[OH+])CCN          231.8
methoxy          COCN(C)C(=O)CCN           COCN(C)C(=[OH+])CCN           232.2
methoxycarbonyl  COC(=O)CN(C)C(=O)CCN      COC(=O)CN(C)C(=[OH+])CCN      233.4
H                CN(C)C(=O)CCN             CN(C)C(=[OH+])CCN             233.6
amino            CN(CN)C(=O)CCN            CN(CN)C(=[OH+])CCN            233.6
vinyl            C=CCN(C)C(=O)CCN          C=CCN(C)C(=[OH+])CCN          233.7
hydroxymethyl    CN(CCO)C(=O)CCN           CN(CCO)C(=[OH+])CCN           234.3
methyl           CCN(C)C(=O)CCN            CCN(C)C(=[OH+])CCN            234.7
phenyl           CN(Cc1ccccc1)C(=O)CCN     CN(Cc1ccccc1)C(=[OH+])CCN     235.1
ethyl            CCCN(C)C(=O)CCN           CCCN(C)C(=[OH+])CCN           235.2
tert-butyl       CN(CC(C)(C)C)C(=O)CCN     CN(CC(C)(C)C)C(=[OH+])CCN     235.3
acetamido        CC(=O)NCN(C)C(=O)CCN      CC(=O)NCN(C)C(=[OH+])CCN      235.4
isopropyl        CC(C)CN(C)C(=O)CCN        CC(C)CN(C)C(=[OH+])CCN        235.7
aminomethyl      CN(CCN)C(=O)CCN           CN(CCN)C(=[OH+])CCN           237.3
trimethylsilyl   CN(C[Si](C)(C)C)C(=O)CCN  CN(C[Si](C)(C)C)C(=[OH+])CCN  237.5
benzyl           CN(CCc1ccccc1)C(=O)CCN    CN(CCc1ccccc1)C(=[OH+])CCN    238.0